(Ag2S)3 clusters (machine-learned potential, ±0.05 eV), computed

isomer,shape,neighbours per atom,relative energy (eV)
A,compact,2.4,0.0
B,compact,2.0,0.1
C,compact,2.0,0.1
D,compact,2.0,0.2
E,compact,2.4,0.2
F,compact,2.2,0.3
G,compact,2.4,0.3

Isomer A (Å):
S (2.42, 0.33, -0.66); Ag (-0.84, 1.49, -0.60); Ag (0.39, -0.85, -1.35); S (1.46, 2.17, -0.08); Ag (0.45, 1.32, 1.99); S (-0.02, -0.84, 2.99); Ag (1.66, -1.02, 1.25); Ag (-1.25, -0.83, 0.94); Ag (-2.31, -0.60, -1.53)

Neighbours:
Ag: 3 with 1 Ag and 1 S, 2 with 2 S, 1 with 3 Ag
S: 2 with 2 Ag and 1 S, 1 with 3 Ag

Isomer B (Å):
9
Ag6S3
S      -1.451      0.601      0.805
Ag     -0.965      0.445     -1.488
Ag      0.117     -1.203      0.610
S       2.101     -2.513      0.280
Ag      2.857      1.557      2.662
S       3.024      2.148      0.405
Ag      2.876     -0.243      0.310
Ag      1.496     -1.743     -1.855
Ag      0.685      1.679      0.637

Neighbours:
Ag: 3 with 1 S, 3 with 2 S
S: 3 with 3 Ag

Isomer C (Å):
9
Ag6S3
Ag      1.298      2.264      0.469
Ag      1.025      1.376     -2.357
S      -0.664      1.753      1.756
S       2.957      2.302     -1.269
S      -1.100      0.327     -2.754
Ag      0.456     -0.312      1.423
Ag     -1.243      1.031     -0.461
Ag      0.183     -1.235     -1.510
Ag      2.814      0.047     -0.542

Neighbours:
Ag: 3 with 2 S, 3 with 1 S
S: 3 with 3 Ag